Bond dissociation enthalpy by substituent (calculated, isolated molecules, 298.15 K, from a machine-learned potential, ±1.8 kJ/mol):

substituent: molecule, product, bond dissociation enthalpy (kJ/mol)
hydroxymethyl: OCc1ccc[nH]1, OCc1[c]cc[nH]1 + [H], 499
vinyl: C=Cc1ccc[nH]1, C=Cc1[c]cc[nH]1 + [H], 500
cyclopropyl: c1c[nH]c(C2CC2)c1, [c]1cc[nH]c1C1CC1 + [H], 499
isopropyl: CC(C)c1ccc[nH]1, CC(C)c1[c]cc[nH]1 + [H], 499
methylsulfonyl: CS(=O)(=O)c1ccc[nH]1, CS(=O)(=O)c1[c]cc[nH]1 + [H], 505
acetamido: CC(=O)Nc1ccc[nH]1, CC(=O)Nc1[c]cc[nH]1 + [H], 502
chloromethyl: ClCc1ccc[nH]1, ClCc1[c]cc[nH]1 + [H], 500
methylsulfinyl: CS(=O)c1ccc[nH]1, CS(=O)c1[c]cc[nH]1 + [H], 501
2-thienyl: c1c[nH]c(-c2cccs2)c1, [c]1cc[nH]c1-c1cccs1 + [H], 500
cyano: N#Cc1ccc[nH]1, N#Cc1[c]cc[nH]1 + [H], 504
dimethylphosphino: CP(C)c1ccc[nH]1, CP(C)c1[c]cc[nH]1 + [H], 497
carboxy: O=C(O)c1ccc[nH]1, O=C(O)c1[c]cc[nH]1 + [H], 498
methylthio: CSc1ccc[nH]1, CSc1[c]cc[nH]1 + [H], 500
dimethylamino: CN(C)c1ccc[nH]1, CN(C)c1[c]cc[nH]1 + [H], 500
difluoromethyl: FC(F)c1ccc[nH]1, FC(F)c1[c]cc[nH]1 + [H], 501
silyl: [SiH3]c1ccc[nH]1, [SiH3]c1[c]cc[nH]1 + [H], 496
methoxymethyl: COCc1ccc[nH]1, COCc1[c]cc[nH]1 + [H], 499
ethyl: CCc1ccc[nH]1, CCc1[c]cc[nH]1 + [H], 499
methoxycarbonyl: COC(=O)c1ccc[nH]1, COC(=O)c1[c]cc[nH]1 + [H], 503
4-cyanophenyl: N#Cc1ccc(-c2ccc[nH]2)cc1, N#Cc1ccc(-c2[c]cc[nH]2)cc1 + [H], 497

substituent: molecule | product | bond dissociation enthalpy (kJ/mol)
carboxy: CCCCC(=O)O | CCC[CH]C(=O)O + [H] | 393
methylsulfinyl: CCCCS(C)=O | CCC[CH]S(C)=O + [H] | 411
carboxymethyl: CCCCCC(=O)O | CCC[CH]CC(=O)O + [H] | 415
methylthio: CCCCSC | CCC[CH]SC + [H] | 387
H: butane, CCCC | [CH2]CCC + [H] | 424
isopropenyl: C=C(C)CCCC | C=C(C)[CH]CCC + [H] | 363
chloro: CCCCCl | CCC[CH]Cl + [H] | 408
phenyl: CCCCc1ccccc1 | CCC[CH]c1ccccc1 + [H] | 368
fluoro: CCCCF | CCC[CH]F + [H] | 417
chloromethyl: CCCCCCl | CCC[CH]CCl + [H] | 411
amino: CCCCN | CCC[CH]N + [H] | 385
aminomethyl: CCCCCN | CCC[CH]CN + [H] | 415
2-furyl: CCCCc1ccco1 | CCC[CH]c1ccco1 + [H] | 355
hydroxy: 1-butanol, CCCCO | CCC[CH]O + [H] | 397
allyl: C=CCCCCC | C=CC[CH]CCC + [H] | 415
nitro: CCCC[N+](=O)[O-] | CCC[CH][N+](=O)[O-] + [H] | 404
vinyl: C=CCCCC | C=C[CH]CCC + [H] | 357
methoxycarbonyl: CCCCC(=O)OC | CCC[CH]C(=O)OC + [H] | 393

substituent: molecule, product, bond dissociation enthalpy (kJ/mol)
phenyl: CCc1ccc(-c2ccccc2)s1, CCc1c[c]c(-c2ccccc2)s1 + [H], 480
benzyl: CCc1ccc(Cc2ccccc2)s1, CCc1c[c]c(Cc2ccccc2)s1 + [H], 482
tert-butyl: CCc1ccc(C(C)(C)C)s1, CCc1c[c]c(C(C)(C)C)s1 + [H], 479
hydroxy: CCc1ccc(O)s1, CCc1c[c]c(O)s1 + [H], 486
mercapto: CCc1ccc(S)s1, CCc1c[c]c(S)s1 + [H], 485
trifluoromethyl: CCc1ccc(C(F)(F)F)s1, CCc1c[c]c(C(F)(F)F)s1 + [H], 488
isopropyl: CCc1ccc(C(C)C)s1, CCc1c[c]c(C(C)C)s1 + [H], 481
aminomethyl: CCc1ccc(CN)s1, CCc1c[c]c(CN)s1 + [H], 481
vinyl: C=Cc1ccc(CC)s1, C=Cc1[c]cc(CC)s1 + [H], 483
chloro: CCc1ccc(Cl)s1, CCc1c[c]c(Cl)s1 + [H], 489
methoxy: CCc1ccc(OC)s1, CCc1c[c]c(OC)s1 + [H], 485
dimethylamino: CCc1ccc(N(C)C)s1, CCc1c[c]c(N(C)C)s1 + [H], 483
acetoxy: CCc1ccc(OC(C)=O)s1, CCc1c[c]c(OC(C)=O)s1 + [H], 486
carbamoyl: CCc1ccc(C(N)=O)s1, CCc1c[c]c(C(N)=O)s1 + [H], 478
ethynyl: C#Cc1ccc(CC)s1, C#Cc1[c]cc(CC)s1 + [H], 487
ethyl: CCc1ccc(CC)s1, CCc1[c]cc(CC)s1 + [H], 481
methylthio: CCc1ccc(SC)s1, CCc1c[c]c(SC)s1 + [H], 485
cyano: CCc1ccc(C#N)s1, CCc1c[c]c(C#N)s1 + [H], 489
nitro: CCc1ccc([N+](=O)[O-])s1, CCc1c[c]c([N+](=O)[O-])s1 + [H], 494
amino: CCc1ccc(N)s1, CCc1c[c]c(N)s1 + [H], 484